Bond dissociation enthalpy by substituent, calculated (isolated molecules, 298.15 K, machine-learned potential, ±2 kJ/mol):

substituent: molecule; product; bond dissociation enthalpy (kJ/mol)
trimethylsilyl: C=CC1CCC=C1[Si](C)(C)C; C=CC1CC[C]=C1[Si](C)(C)C + [H]; 468.3
4-(trifluoromethyl)phenyl: C=CC1CCC=C1c1ccc(C(F)(F)F)cc1; C=CC1CC[C]=C1c1ccc(C(F)(F)F)cc1 + [H]; 473.1
H: C=CC1C=CCC1; C=CC1C=[C]CC1 + [H]; 475.1
fluoromethyl: C=CC1CCC=C1CF; C=CC1CC[C]=C1CF + [H]; 476.1
2-thienyl: C=CC1CCC=C1c1cccs1; C=CC1CC[C]=C1c1cccs1 + [H]; 476.2
chloro: C=CC1CCC=C1Cl; C=CC1CC[C]=C1Cl + [H]; 483.2
acetoxy: C=CC1CCC=C1OC(C)=O; C=CC1CC[C]=C1OC(C)=O + [H]; 483.9